Conformers of N#CC[C@H]1C[N@]1CC#N, computed (isolated molecules, atoms numbered as in the SMILES, hydrogens last, machine-learned potential, ±0.1 kcal/mol)

conformer	shape	relative energy (kcal/mol)
1	C2-C3-C4-C5 -149°; C5-N6-C7-C8 -33°	0.00
2	C2-C3-C4-C5 86°; C5-N6-C7-C8 -36°	0.56
3	C2-C3-C4-C5 88°; C5-N6-C7-C8 -150°	1.16
4	C2-C3-C4-C5 90°; C5-N6-C7-C8 85°	1.65
5	C2-C3-C4-C5 -157°; C5-N6-C7-C8 -154°	2.74